**Calculated bond dissociation enthalpies (gas phase, 298.15 K, ±0.5 kcal/mol)**

**CCSCCO**

bond: radicals formed, bond dissociation enthalpy (kcal/mol)
- O-H: CCSCC[O] + hydrogen atom ([H]), 106.0
- C-H: [CH2]CSCCO + hydrogen atom ([H]), 100.4
- C-O: [CH2]CSCC + hydroxyl radical ([OH]), 94.8
- C-H: CCS[CH]CO + hydrogen atom ([H]), 93.7
- C-H: CCSC[CH]O + hydrogen atom ([H]), 93.3
- C-H: C[CH]SCCO + hydrogen atom ([H]), 92.9
- C-C: methyl radical ([CH3]) + [CH2]SCCO, 82.3
- C-C: [CH2]SCC + [CH2]O, 80.3
- C-S: CC[S] + [CH2]CO, 75.1
- C-S: ethyl radical ([CH2]C) + OCC[S], 73.2

**NS(=O)(=O)c1cn[nH]n1**

- C-H: NS(=O)(=O)c1[c]n[nH]n1 + hydrogen atom ([H]), 122.3
- N-H: NS(=O)(=O)C1=N[N]N=C1 + hydrogen atom ([H]), 112.1
- N-H: [NH]S(=O)(=O)c1cn[nH]n1 + hydrogen atom ([H]), 107.4
- C-S: N[S](=O)=O + [c]1cn[nH]n1, 87.3
- N-S: amino radical ([NH2]) + O=[S](=O)c1cn[nH]n1, 79.1

**CS(=O)(=O)c1cccc(C(=O)O)c1**

- C-H: CS(=O)(=O)c1[c]c(C(=O)O)ccc1 + hydrogen atom ([H]), 115.4
- C-H: CS(=O)(=O)c1[c]ccc(C(=O)O)c1 + hydrogen atom ([H]), 114.7
- C-H: CS(=O)(=O)c1cc[c]c(C(=O)O)c1 + hydrogen atom ([H]), 114.5
- C-H: CS(=O)(=O)c1c[c]cc(C(=O)O)c1 + hydrogen atom ([H]), 113.6
- O-H: CS(=O)(=O)c1cccc(C([O])=O)c1 + hydrogen atom ([H]), 110.5
- C-O: CS(=O)(=O)c1cccc([C]=O)c1 + hydroxyl radical ([OH]), 110.2
- C-C: CS(=O)(=O)c1c[c]ccc1 + O=[C]O, 106.3
- C-H: [CH2]S(=O)(=O)c1cccc(C(=O)O)c1 + hydrogen atom ([H]), 104.4
- C-S: C[S](=O)=O + O=C(O)c1c[c]ccc1, 82.3
- C-S: methyl radical ([CH3]) + O=C(O)c1cccc([S](=O)=O)c1, 72.1

**CSc1nc2ccc(S(C)(=O)=O)cc2[nH]1**

- C-H: CSc1nc2ccc(S(C)(=O)=O)[c]c2[nH]1 + hydrogen atom ([H]), 115.5
- C-H: CSc1nc2[c]cc(S(C)(=O)=O)cc2[nH]1 + hydrogen atom ([H]), 115.0
- C-H: CSc1nc2c[c]c(S(C)(=O)=O)cc2[nH]1 + hydrogen atom ([H]), 114.6
- C-H: [CH2]S(=O)(=O)c1ccc2nc(SC)[nH]c2c1 + hydrogen atom ([H]), 104.0
- C-H: [CH2]Sc1nc2ccc(S(C)(=O)=O)cc2[nH]1 + hydrogen atom ([H]), 96.3
- N-H: CSC1=Nc2ccc(S(C)(=O)=O)cc2[N]1 + hydrogen atom ([H]), 95.4
- C-S: C[S] + CS(=O)(=O)c1ccc2n[c][nH]c2c1, 93.0
- C-S: CSc1nc2cc[c]cc2[nH]1 + C[S](=O)=O, 84.8
- C-S: CSc1nc2ccc([S](=O)=O)cc2[nH]1 + methyl radical ([CH3]), 71.6
- C-S: methyl radical ([CH3]) + CS(=O)(=O)c1ccc2nc([S])[nH]c2c1, 69.9